## Computed conformers (gas phase, atoms numbered as in the SMILES, hydrogens last, ±0.1 kcal/mol)

### C/N=C\C=C/C(C)(C)C

conformer: shape, ΔE (kcal/mol)
1: N2-C3-C4-C5 179°; C4-C5-C6-C7 -180°, 0.00
2: N2-C3-C4-C5 -180°; C4-C5-C6-C7 -122°, 0.38

### C/N=C\C=C\C(C)(C)C

1: N2-C3-C4-C5 180°; C4-C5-C6-C7 -121°, 0.00
2: N2-C3-C4-C5 44°; C4-C5-C6-C7 121°, 3.42

### O=C[C@H](Br)/C=C/c1ccncc1

1: O1-C2-C3-Br4 120°; C2-C3-C5-C6 -133°; C5-C6-C7-C8 -13°, 0.00
2: O1-C2-C3-Br4 -119°; C2-C3-C5-C6 -124°; C5-C6-C7-C8 -167°, 0.17
3: O1-C2-C3-Br4 -125°; C2-C3-C5-C6 -12°; C5-C6-C7-C8 -17°, 1.18

### C[Si](C)(C)[C@]1(F)CCN[C@@H](S)C1

1: C1-Si2-C5-F6 58°; N9-C10-S11-H28 81°; Si2 on C5 equatorial; F6 on C5 axial; S11 on C10 axial, 0.00
2: C1-Si2-C5-F6 -59°; N9-C10-S11-H28 -81°; Si2 on C5 equatorial; F6 on C5 axial; S11 on C10 axial, 0.85
3: C1-Si2-C5-F6 -60°; N9-C10-S11-H28 176°; Si2 on C5 equatorial; F6 on C5 axial; S11 on C10 axial, 3.46
4: C1-Si2-C5-F6 -174°; N9-C10-S11-H28 -61°, 6.74
5: C1-Si2-C5-F6 -52°; N9-C10-S11-H28 78°, 7.23

### CC(=O)NCOC(=O)/C=C/c1ccc(Cl)cc1

1: C1-C2-N4-C5 -174°; C2-N4-C5-O6 92°; N4-C5-O6-C7 68°; C5-O6-C7-O8 -1°; O6-C7-C9-C10 -180°, 0.00
2: C1-C2-N4-C5 175°; C2-N4-C5-O6 -92°; N4-C5-O6-C7 -68°; C5-O6-C7-O8 1°; O6-C7-C9-C10 180°, 0.01
3: C1-C2-N4-C5 172°; C2-N4-C5-O6 -89°; N4-C5-O6-C7 -68°; C5-O6-C7-O8 1°; O6-C7-C9-C10 -2°, 0.37
4: C1-C2-N4-C5 -14°; C2-N4-C5-O6 -76°; N4-C5-O6-C7 -72°; C5-O6-C7-O8 -1°; O6-C7-C9-C10 179°, 2.11
5: C1-C2-N4-C5 176°; C2-N4-C5-O6 -86°; N4-C5-O6-C7 -174°; C5-O6-C7-O8 1°; O6-C7-C9-C10 -177°, 3.01